Computed isomers (gas phase, 298.15 K):

C13H16O2 (±1 kJ/mol):

isomer	enthalpy above the lowest of these (kJ/mol)
CC[C@H](O)/C=C\C(=O)Cc1ccccc1	1
CC[C@H](O)/C=C/C(=O)Cc1ccccc1	0

C13H12N6OS (±4 kJ/mol):

isomer	enthalpy above the lowest of these (kJ/mol)
c1csc(CCCc2nnccc2/N=N/c2cnon2)c1	529
CCCSc1cc2nc3ncncc3nc2c(/C=N\O)n1	230
O=C(C[C@H](Cc1nnsn1)n1nccn1)c1ccccc1	200
O=C(Nc1ncsn1)c1ncc(CNc2ccccc2)[nH]1	0

C13H9NO2 (±1.1 kJ/mol):

isomer	enthalpy above the lowest of these (kJ/mol)
C#C/C(O)=C\C(=O)Cc1ccc(C#N)cc1	39
C#C/C(O)=C/C(=O)Cc1ccc(C#N)cc1	0

C7H13NO (±0.8 kJ/mol):

isomer	enthalpy above the lowest of these (kJ/mol)
N[C@H]1CO[C@@H](C2CC2)C1	0
N[C@H]1CO[C@H](C2CC2)C1	0

C10H11N3O4S (±3 kJ/mol):

isomer	enthalpy above the lowest of these (kJ/mol)
CS(=O)(=O)[C@](N)(C#N)Cc1ccc([N+](=O)[O-])cc1	280
C#C[C@H](Oc1ncc(C=C)nc1CO)S(N)(=O)=O	269
COC(=O)c1c[nH]cc1NS(=O)(=O)c1cc[nH]c1	0

C17H27N3O3 (±4 kJ/mol):

isomer	enthalpy above the lowest of these (kJ/mol)
O[C@H]1CC[C@@]23CCC[C@H]2NCCC[C@H]3C[C@H]1COc1cnno1	80
CCOc1nc(C(C)(C)C)ccc1O[C@H]1NCCC[C@H]1/C=N/O	0